Relaxed molecules, calculated positions (Å). Atoms in the order of the SMILES, hydrogens last

# O=C(/C=C/c1ccc(Cl)cc1)CBr

Angles: O1–C2–C3 123°, O1–C2–C12 120°, C3–C2–C12 117°, C2–C3–C4 120°, C3–C4–C5 127°, C4–C5–C6 119°, C4–C5–C11 123°, C6–C5–C11 118°, C5–C6–C7 121°, C6–C7–C8 119°, C7–C8–Cl9 120°, C7–C8–C10 121°, Cl9–C8–C10 119°, C8–C10–C11 119°, C5–C11–C10 121°, C2–C12–Br13 110°

atom  x (Å)   y (Å)   z (Å)
O1    -0.585  -3.237  -1.493
C2    -0.013  -2.273  -1.959
C3    0.155   -0.997  -1.234
C4    -0.344  -0.855  0.002
C5    -0.273  0.335   0.845
C6    -0.924  0.321   2.081
C7    -0.899  1.424   2.923
C8    -0.207  2.558   2.522
Cl9   -0.168  3.943   3.556
C10   0.457   2.600   1.300
C11   0.422   1.492   0.471
C12   0.538   -2.339  -3.367
Br13  2.457   -2.037  -3.346
H14   0.686   -0.201  -1.740
H15   -0.857  -1.715  0.422
H16   -1.461  -0.568  2.385
H17   -1.405  1.410   3.876
H18   0.994   3.491   1.013
H19   0.946   1.530   -0.473
H20   0.115   -1.561  -3.996
H21   0.367   -3.323  -3.787

# CC(=O)CCC(=O)/C=C(/O)Cc1ccccc1

Angles: C1–C2–O3 122°, C1–C2–C4 117°, O3–C2–C4 121°, C2–C4–C5 111°, C4–C5–C6 111°, C5–C6–O7 120°, C5–C6–C8 115°, O7–C6–C8 125°, C6–C8–C9 126°, C8–C9–O10 122°, C8–C9–C11 127°, O10–C9–C11 111°, C9–C11–C12 111°, C11–C12–C13 121°, C11–C12–C17 120°, C13–C12–C17 119°, C12–C13–C14 121°, C13–C14–C15 120°, C14–C15–C16 120°, C15–C16–C17 120°, C12–C17–C16 120°

atom  x (Å)   y (Å)   z (Å)
C1    -0.250  -4.718  0.549
C2    -1.039  -3.875  -0.412
O3    -2.230  -3.693  -0.289
C4    -0.271  -3.266  -1.571
C5    -0.867  -1.938  -1.988
C6    -0.722  -0.903  -0.888
O7    -0.112  -1.175  0.135
C8    -1.347  0.390   -1.172
C9    -1.443  1.428   -0.314
O10   -2.048  2.584   -0.665
C11   -0.923  1.500   1.085
C12   0.390   2.251   1.128
C13   0.412   3.640   1.239
C14   1.620   4.328   1.252
C15   2.820   3.631   1.153
C16   2.804   2.245   1.041
C17   1.595   1.557   1.027
H18   0.414   -4.060  1.109
H19   -0.916  -5.239  1.230
H20   0.375   -5.430  0.009
H21   -0.320  -3.980  -2.397
H22   0.777   -3.154  -1.295
H23   -0.385  -1.550  -2.888
H24   -1.928  -2.050  -2.216
H25   -1.791  0.497   -2.155
H26   -2.325  2.535   -1.585
H27   -1.668  2.026   1.682
H28   -0.791  0.493   1.467
H29   -0.521  4.183   1.312
H30   1.624   5.405   1.344
H31   3.759   4.165   1.167
H32   3.734   1.698   0.966
H33   1.576   0.479   0.938